Calculated conformers of COP(=O)(OC)O[C@H](C)C[N+](=O)[O-] (gas phase, atoms numbered as in the SMILES, hydrogens last, ±0.1 kcal/mol):

conformer: shape, relative energy (kcal/mol)
- 1: C1-O2-P3-O4 -48°; O2-P3-O5-C6 -173°; O2-P3-O7-C8 92°; P3-O7-C8-C9 -152°; O7-C8-C10-N11 62°, 0.00
- 2: C1-O2-P3-O4 51°; O2-P3-O5-C6 172°; O2-P3-O7-C8 -96°; P3-O7-C8-C9 50°; O7-C8-C10-N11 -59°, 0.09
- 3: C1-O2-P3-O4 -180°; O2-P3-O5-C6 178°; O2-P3-O7-C8 110°; P3-O7-C8-C9 -84°; O7-C8-C10-N11 -58°, 0.49
- 4: C1-O2-P3-O4 53°; O2-P3-O5-C6 166°; O2-P3-O7-C8 50°; P3-O7-C8-C9 -105°; O7-C8-C10-N11 -66°, 0.76
- 5: C1-O2-P3-O4 -179°; O2-P3-O5-C6 91°; O2-P3-O7-C8 -176°; P3-O7-C8-C9 -154°; O7-C8-C10-N11 179°, 1.53